## Conformers (calculated, gas phase, atoms numbered as in the SMILES, hydrogens last, machine-learned potential, ±0.004 eV)

### C#CCN(C=O)Cc1cccs1

conformer: shape, relative energy (eV)
1: C2-C3-N4-C5 -122°; C3-N4-C5-O6 0°; C3-N4-C7-C8 60°; N4-C7-C8-C9 -115°, 0.000
2: C2-C3-N4-C5 -116°; C3-N4-C5-O6 -180°; C3-N4-C7-C8 59°; N4-C7-C8-C9 -112°, 0.007
3: C2-C3-N4-C5 128°; C3-N4-C5-O6 170°; C3-N4-C7-C8 -76°; N4-C7-C8-C9 -78°, 0.022
4: C2-C3-N4-C5 -130°; C3-N4-C5-O6 -170°; C3-N4-C7-C8 74°; N4-C7-C8-C9 79°, 0.022

### C=C(C)CN(C=O)CC(C)C

1: C1-C2-C4-N5 123°; C2-C4-N5-C6 118°; C4-N5-C6-O7 0°; C4-N5-C8-C9 -66°; N5-C8-C9-C10 -180°, 0.000
2: C1-C2-C4-N5 123°; C2-C4-N5-C6 108°; C4-N5-C6-O7 -175°; C4-N5-C8-C9 -108°; N5-C8-C9-C10 -178°, 0.029
3: C1-C2-C4-N5 -122°; C2-C4-N5-C6 -107°; C4-N5-C6-O7 5°; C4-N5-C8-C9 -87°; N5-C8-C9-C10 171°, 0.033
4: C1-C2-C4-N5 120°; C2-C4-N5-C6 96°; C4-N5-C6-O7 -5°; C4-N5-C8-C9 71°; N5-C8-C9-C10 -177°, 0.036
5: C1-C2-C4-N5 -8°; C2-C4-N5-C6 96°; C4-N5-C6-O7 -175°; C4-N5-C8-C9 -107°; N5-C8-C9-C10 61°, 0.040

### C=C(C)CN(C=O)CCC(=O)O

1: C1-C2-C4-N5 -121°; C2-C4-N5-C6 -110°; C4-N5-C6-O7 175°; C4-N5-C8-C9 112°; N5-C8-C9-C10 -69°, 0.000
2: C1-C2-C4-N5 -9°; C2-C4-N5-C6 97°; C4-N5-C6-O7 -174°; C4-N5-C8-C9 -114°; N5-C8-C9-C10 68°, 0.007
3: C1-C2-C4-N5 -127°; C2-C4-N5-C6 -101°; C4-N5-C6-O7 4°; C4-N5-C8-C9 -77°; N5-C8-C9-C10 -68°, 0.053
4: C1-C2-C4-N5 123°; C2-C4-N5-C6 133°; C4-N5-C6-O7 171°; C4-N5-C8-C9 -66°; N5-C8-C9-C10 -55°, 0.079
5: C1-C2-C4-N5 -9°; C2-C4-N5-C6 104°; C4-N5-C6-O7 180°; C4-N5-C8-C9 -102°; N5-C8-C9-C10 176°, 0.093

### C=C(C)CN(C=O)CCCl

1: C1-C2-C4-N5 120°; C2-C4-N5-C6 112°; C4-N5-C6-O7 -178°; C4-N5-C8-C9 -108°; N5-C8-C9-Cl10 63°, 0.000
2: C1-C2-C4-N5 -123°; C2-C4-N5-C6 -104°; C4-N5-C6-O7 3°; C4-N5-C8-C9 -83°; N5-C8-C9-Cl10 -66°, 0.033
3: C1-C2-C4-N5 -124°; C2-C4-N5-C6 -122°; C4-N5-C6-O7 3°; C4-N5-C8-C9 65°; N5-C8-C9-Cl10 61°, 0.042
4: C1-C2-C4-N5 -9°; C2-C4-N5-C6 100°; C4-N5-C6-O7 -179°; C4-N5-C8-C9 -99°; N5-C8-C9-Cl10 177°, 0.058
5: C1-C2-C4-N5 -119°; C2-C4-N5-C6 -106°; C4-N5-C6-O7 3°; C4-N5-C8-C9 -89°; N5-C8-C9-Cl10 178°, 0.061

### C=C(C)CN(C=O)CCc1ccccc1

1: C1-C2-C4-N5 -124°; C2-C4-N5-C6 -120°; C4-N5-C6-O7 -178°; C4-N5-C8-C9 99°; N5-C8-C9-C10 -56°, 0.000
2: C1-C2-C4-N5 -122°; C2-C4-N5-C6 -111°; C4-N5-C6-O7 -3°; C4-N5-C8-C9 92°; N5-C8-C9-C10 -60°, 0.051
3: C1-C2-C4-N5 -116°; C2-C4-N5-C6 -111°; C4-N5-C6-O7 178°; C4-N5-C8-C9 -99°; N5-C8-C9-C10 -180°, 0.054
4: C1-C2-C4-N5 -124°; C2-C4-N5-C6 -101°; C4-N5-C6-O7 -178°; C4-N5-C8-C9 -66°; N5-C8-C9-C10 -53°, 0.061
5: C1-C2-C4-N5 -116°; C2-C4-N5-C6 -94°; C4-N5-C6-O7 4°; C4-N5-C8-C9 -81°; N5-C8-C9-C10 -62°, 0.063